# Computed geometry (gas phase, Å, at the energy minimum)

## CC(=O)OCO/C=C\Cl, C5H7ClO3

Rotational constants (GHz): 3.090, 0.585, 0.572

16
CC(=O)OCO/C=C\Cl C5H7ClO3
C -0.5645 1.8262 -2.0189
C 0.2817 1.0965 -1.0246
O 1.2388 0.4151 -1.2811
O -0.1764 1.3072 0.2345
C 0.5206 0.6594 1.2917
O -0.0966 -0.5379 1.6467
C 0.2341 -1.6227 0.8943
C -0.3751 -2.7942 1.0497
Cl -1.6382 -3.0451 2.1867
H -0.1849 1.6458 -3.0178
H -0.5538 2.8907 -1.7959
H -1.5933 1.4824 -1.9369
H 0.4250 1.3166 2.1468
H 1.5578 0.5050 1.0016
H 1.0178 -1.4940 0.1603
H -0.0931 -3.6508 0.4629

## C[Si](C)(C)[C@H]1C=C[C@@H](Br)C=C1, C9H15BrSi

Rotational constants (GHz): 1.240, 0.393, 0.374

26
C[Si](C)(C)[C@H]1C=C[C@@H](Br)C=C1 C9H15BrSi
C 0.7114 2.5345 0.8599
Si 0.7513 1.0217 -0.2353
C 2.4539 0.8193 -0.9772
C -0.5372 1.1430 -1.5703
C 0.4100 -0.5057 0.8635
C -0.9063 -0.3712 1.5444
C -1.9626 -1.1448 1.2690
C -1.9033 -2.2417 0.2751
Br -3.0688 -1.7509 -1.2956
C -0.5392 -2.5365 -0.2216
C 0.5092 -1.7552 0.0614
H 1.3939 2.4374 1.7055
H -0.2904 2.7136 1.2524
H 1.0070 3.4204 0.2956
H 2.7420 1.7196 -1.5223
H 3.2074 0.6436 -0.2078
H 2.4856 -0.0155 -1.6783
H -1.5381 1.2404 -1.1490
H -0.3477 2.0119 -2.2033
H -0.5365 0.2551 -2.2030
H 1.2186 -0.4745 1.6044
H -1.0083 0.4095 2.2887
H -2.9046 -0.9882 1.7766
H -2.4176 -3.1345 0.6173
H -0.4154 -3.4219 -0.8301
H 1.4854 -2.0295 -0.3201

## C[Si](C)(C)[C@H]1C=C[C@H](Br)C=C1, C9H15BrSi

Rotational constants (GHz): 1.863, 0.288, 0.276

26
C[Si](C)(C)[C@H]1C=C[C@H](Br)C=C1 C9H15BrSi
C -0.5121 1.4504 2.3368
Si -0.1903 -0.0789 1.3140
C -1.7885 -0.7724 0.6529
C 0.7027 -1.3558 2.3437
C 0.9281 0.4019 -0.1564
C 1.2454 -0.8122 -0.9589
C 0.8005 -1.0175 -2.2028
C 0.0124 -0.0028 -2.9462
Br 0.9967 0.4193 -4.6430
C -0.1906 1.2696 -2.2091
C 0.2608 1.4597 -0.9651
H -1.0974 2.1861 1.7842
H -1.0702 1.1946 3.2389
H 0.4199 1.9251 2.6477
H -2.4541 -1.0585 1.4687
H -1.6073 -1.6561 0.0399
H -2.3071 -0.0368 0.0370
H 0.1344 -1.5822 3.2473
H 0.8358 -2.2890 1.7952
H 1.6877 -1.0022 2.6523
H 1.8401 0.7982 0.3068
H 1.8350 -1.5859 -0.4816
H 1.0331 -1.9361 -2.7238
H -0.9126 -0.4047 -3.3509
H -0.7007 2.0650 -2.7351
H 0.0983 2.4212 -0.4927